Computed vibrations (gas phase, harmonic)

NCc1cc(NS(=O)(=O)c2cc(F)ncn2)sn1, C8H8FN5O2S2:

Frequencies (harmonic, cm-1): 15, 26, 30, 59, 101, 112, 144, 162, 191, 219, 243, 262, 286, 309, 345, 348, 377, 426, 460, 485, 505, 547, 562, 565, 592, 621, 655, 682, 692, 721, 769, 781, 825, 834, 864, 898, 901, 940, 981, 993, 995, 1004, 1085, 1109, 1167, 1177, 1211, 1232, 1242, 1282, 1306, 1334, 1360, 1395, 1409, 1444, 1464, 1485, 1491, 1509, 1586, 1615, 1622, 1663, 3030, 3075, 3212, 3234, 3243, 3505, 3567, 3594
Zero-point energy: 111.8 kcal/mol
Entropy at 298.15 K (vibrations below 60 cm^-1 counted as 60): 541.5 J/(mol K)
Rotational constants (GHz): 0.469, 0.257, 0.213

NCc1cc(S(N)(=O)=O)cc(OC(F)(F)F)n1, C7H8F3N3O3S:

Frequencies (harmonic, cm-1): 21, 27, 58, 86, 98, 102, 118, 172, 196, 202, 227, 247, 270, 298, 322, 344, 406, 441, 449, 476, 491, 531, 542, 573, 604, 619, 622, 648, 679, 739, 754, 838, 855, 895, 900, 908, 929, 997, 1006, 1025, 1085, 1108, 1117, 1180, 1197, 1215, 1238, 1252, 1273, 1282, 1324, 1356, 1411, 1423, 1442, 1485, 1498, 1588, 1626, 1645, 1667, 3020, 3075, 3235, 3236, 3515, 3547, 3605, 3666
Zero-point energy: 107.2 kcal/mol
Entropy at 298.15 K (vibrations below 60 cm^-1 counted as 60): 540.8 J/(mol K)
Rotational constants (GHz): 0.630, 0.247, 0.191

NCc1cc(S(N)(=O)=O)nnn1, C4H7N5O2S:

Frequencies (harmonic, cm-1): 33, 59, 106, 121, 164, 187, 230, 256, 279, 304, 380, 410, 429, 452, 467, 513, 580, 608, 615, 757, 793, 842, 876, 926, 935, 973, 1010, 1018, 1077, 1091, 1116, 1184, 1192, 1212, 1308, 1352, 1358, 1426, 1430, 1492, 1555, 1582, 1606, 1670, 3031, 3082, 3237, 3521, 3558, 3612, 3683
Zero-point energy: 85.3 kcal/mol
Entropy at 298.15 K (vibrations below 60 cm^-1 counted as 60): 449.6 J/(mol K)
Rotational constants (GHz): 1.558, 0.550, 0.446

NCc1cc(S)ccc1O, C7H9NOS:

Frequencies (harmonic, cm-1): 78, 93, 130, 183, 213, 295, 306, 344, 374, 414, 448, 475, 558, 630, 669, 741, 770, 810, 844, 885, 903, 914, 953, 977, 1007, 1055, 1119, 1142, 1172, 1213, 1270, 1284, 1307, 1328, 1407, 1430, 1484, 1511, 1527, 1628, 1654, 1663, 2685, 3024, 3066, 3176, 3195, 3210, 3457, 3503, 3592
Zero-point energy: 94.5 kcal/mol
Entropy at 298.15 K (vibrations below 60 cm^-1 counted as 60): 405.7 J/(mol K)
Rotational constants (GHz): 2.376, 0.682, 0.545

NCc1cc(Sc2cc3ccccc3cn2)on1, C13H11N3OS:

Frequencies (harmonic, cm-1): 15, 24, 44, 68, 96, 121, 181, 188, 201, 248, 264, 301, 347, 376, 406, 437, 462, 471, 495, 517, 527, 604, 650, 666, 672, 688, 726, 760, 788, 797, 827, 860, 864, 868, 892, 939, 951, 958, 980, 988, 993, 1003, 1009, 1035, 1080, 1089, 1104, 1153, 1163, 1184, 1212, 1229, 1278, 1293, 1305, 1346, 1366, 1409, 1420, 1460, 1468, 1472, 1498, 1512, 1531, 1609, 1614, 1620, 1662, 1672, 3025, 3077, 3152, 3179, 3184, 3190, 3197, 3209, 3292, 3506, 3595
Zero-point energy: 138.2 kcal/mol
Entropy at 298.15 K (vibrations below 60 cm^-1 counted as 60): 520.8 J/(mol K)
Rotational constants (GHz): 1.065, 0.171, 0.158